Conformers, calculated (isolated molecules, atoms numbered as in the SMILES, hydrogens last, ±0.1 kcal/mol)

C=C[C@H](O)[C@](CC(=O)c1nonc1N)(OC)n1nnnc1F:

| conformer | shape | relative energy (kcal/mol) |
| --- | --- | --- |
| 1 | C1-C2-C3-O4 -2°; C2-C3-O4-H27 -73°; C2-C3-C5-C6 46°; C3-C5-C6-C7 68°; C5-C6-C7-O8 -30°; hydrogen bond O4-H···O8 1.80 Å; hydrogen bond N14-H···O8 2.27 Å | 0.00 |
| 2 | C1-C2-C3-O4 10°; C2-C3-O4-H27 -180°; C2-C3-C5-C6 -56°; C3-C5-C6-C7 -59°; C5-C6-C7-O8 71°; hydrogen bond N14-H···O8 2.24 Å | 0.10 |
| 3 | C1-C2-C3-O4 -133°; C2-C3-O4-H27 -180°; C2-C3-C5-C6 -59°; C3-C5-C6-C7 -67°; C5-C6-C7-O8 53°; hydrogen bond N14-H···O8 2.24 Å | 0.11 |
| 4 | C1-C2-C3-O4 1°; C2-C3-O4-H27 -65°; C2-C3-C5-C6 46°; C3-C5-C6-C7 65°; C5-C6-C7-O8 -37°; hydrogen bond O4-H···O8 1.82 Å; hydrogen bond N14-H···N18 2.15 Å | 1.82 |
| 5 | C1-C2-C3-O4 -2°; C2-C3-O4-H27 -56°; C2-C3-C5-C6 -33°; C3-C5-C6-C7 -171°; C5-C6-C7-O8 -79°; hydrogen bond O4-H···N18 2.17 Å; hydrogen bond N14-H···O8 2.26 Å | 3.19 |

C=C[C@H](O)[C@@](CC(=O)c1nonc1N)(OC)n1nnnc1F:

| conformer | shape | relative energy (kcal/mol) |
| --- | --- | --- |
| 1 | C1-C2-C3-O4 7°; C2-C3-O4-H27 -166°; C2-C3-C5-C6 57°; C3-C5-C6-C7 -75°; C5-C6-C7-O8 -43°; hydrogen bond O4-H···O15 2.19 Å; hydrogen bond N14-H···O8 2.24 Å | 0.00 |
| 2 | C1-C2-C3-O4 -124°; C2-C3-O4-H27 166°; C2-C3-C5-C6 -59°; C3-C5-C6-C7 -60°; C5-C6-C7-O8 -14°; hydrogen bond O4-H···N18 2.06 Å; hydrogen bond N14-H···O8 2.25 Å | 0.54 |
| 3 | C1-C2-C3-O4 -8°; C2-C3-O4-H27 -49°; C2-C3-C5-C6 64°; C3-C5-C6-C7 -65°; C5-C6-C7-O8 -64°; hydrogen bond N14-H···O8 2.26 Å | 0.99 |
| 4 | C1-C2-C3-O4 -17°; C2-C3-O4-H27 -51°; C2-C3-C5-C6 -165°; C3-C5-C6-C7 -63°; C5-C6-C7-O8 -71°; hydrogen bond O4-H···N18 2.18 Å; hydrogen bond N14-H···O8 2.26 Å | 1.76 |
| 5 | C1-C2-C3-O4 -120°; C2-C3-O4-H27 70°; C2-C3-C5-C6 -58°; C3-C5-C6-C7 -61°; C5-C6-C7-O8 -5°; hydrogen bond N14-H···O8 2.26 Å | 2.33 |

C=C[C@H](O)[C@H](Cc1ncccn1)[C@H]1COC[C@H]1C(=O)OC:

| conformer | shape | relative energy (kcal/mol) |
| --- | --- | --- |
| 1 | C1-C2-C3-O4 -118°; C2-C3-O4-H26 -67°; C2-C3-C5-C6 -71°; C3-C5-C6-C7 158°; C5-C6-C7-N8 134°; hydrogen bond O4-H···O19 1.97 Å | 0.00 |
| 2 | C1-C2-C3-O4 -120°; C2-C3-O4-H26 60°; C2-C3-C5-C6 62°; C3-C5-C6-C7 158°; C5-C6-C7-N8 130° | 1.11 |
| 3 | C1-C2-C3-O4 118°; C2-C3-O4-H26 -58°; C2-C3-C5-C6 -89°; C3-C5-C6-C7 56°; C5-C6-C7-N8 -97° | 1.97 |
| 4 | C1-C2-C3-O4 2°; C2-C3-O4-H26 -66°; C2-C3-C5-C6 64°; C3-C5-C6-C7 85°; C5-C6-C7-N8 -94°; hydrogen bond O4-H···N8 2.01 Å | 2.08 |
| 5 | C1-C2-C3-O4 -128°; C2-C3-O4-H26 167°; C2-C3-C5-C6 -50°; C3-C5-C6-C7 84°; C5-C6-C7-N8 -150°; hydrogen bond O4-H···O15 1.84 Å | 2.33 |

C=C[C@H](O)[C@H](Cc1ncccn1)[C@H]1COC[C@@H]1C(=O)OC:

| conformer | shape | relative energy (kcal/mol) |
| --- | --- | --- |
| 1 | C1-C2-C3-O4 -7°; C2-C3-O4-H26 -61°; C2-C3-C5-C6 -161°; C3-C5-C6-C7 156°; C5-C6-C7-N8 -53°; hydrogen bond O4-H···O19 1.96 Å | 0.00 |
| 2 | C1-C2-C3-O4 -115°; C2-C3-O4-H26 49°; C2-C3-C5-C6 -65°; C3-C5-C6-C7 150°; C5-C6-C7-N8 132° | 2.12 |
| 3 | C1-C2-C3-O4 4°; C2-C3-O4-H26 64°; C2-C3-C5-C6 -166°; C3-C5-C6-C7 79°; C5-C6-C7-N8 77° | 2.27 |
| 4 | C1-C2-C3-O4 -119°; C2-C3-O4-H26 54°; C2-C3-C5-C6 -50°; C3-C5-C6-C7 77°; C5-C6-C7-N8 -144° | 2.62 |
| 5 | C1-C2-C3-O4 10°; C2-C3-O4-H26 60°; C2-C3-C5-C6 62°; C3-C5-C6-C7 158°; C5-C6-C7-N8 -54° | 2.92 |

C=C[C@H](O)[C@H](Cc1ncccn1)[C@@H]1COC[C@@H]1C(=O)OC:

| conformer | shape | relative energy (kcal/mol) |
| --- | --- | --- |
| 1 | C1-C2-C3-O4 7°; C2-C3-O4-H26 -168°; C2-C3-C5-C6 61°; C3-C5-C6-C7 147°; C5-C6-C7-N8 -65° | 0.00 |
| 2 | C1-C2-C3-O4 -110°; C2-C3-O4-H26 -57°; C2-C3-C5-C6 84°; C3-C5-C6-C7 -56°; C5-C6-C7-N8 -84°; hydrogen bond O4-H···N12 2.14 Å | 0.11 |
| 3 | C1-C2-C3-O4 -123°; C2-C3-O4-H26 -51°; C2-C3-C5-C6 61°; C3-C5-C6-C7 73°; C5-C6-C7-N8 73°; hydrogen bond O4-H···N12 2.19 Å | 1.31 |
| 4 | C1-C2-C3-O4 3°; C2-C3-O4-H26 159°; C2-C3-C5-C6 175°; C3-C5-C6-C7 52°; C5-C6-C7-N8 -92°; hydrogen bond O4-H···N8 2.07 Å | 1.70 |
| 5 | C1-C2-C3-O4 5°; C2-C3-O4-H26 -60°; C2-C3-C5-C6 -48°; C3-C5-C6-C7 -64°; C5-C6-C7-N8 -91° | 2.16 |

C=C[C@H](O)[C@@H](Cc1ncccn1)[C@H]1COC[C@H]1C(=O)OC:

| conformer | shape | relative energy (kcal/mol) |
| --- | --- | --- |
| 1 | C1-C2-C3-O4 -10°; C2-C3-O4-H26 -60°; C2-C3-C5-C6 82°; C3-C5-C6-C7 -50°; C5-C6-C7-N8 -78°; hydrogen bond O4-H···N12 2.12 Å | 0.00 |
| 2 | C1-C2-C3-O4 5°; C2-C3-O4-H26 57°; C2-C3-C5-C6 65°; C3-C5-C6-C7 -156°; C5-C6-C7-N8 -120° | 0.08 |
| 3 | C1-C2-C3-O4 -132°; C2-C3-O4-H26 54°; C2-C3-C5-C6 -73°; C3-C5-C6-C7 -68°; C5-C6-C7-N8 -70° | 0.27 |
| 4 | C1-C2-C3-O4 7°; C2-C3-O4-H26 56°; C2-C3-C5-C6 -68°; C3-C5-C6-C7 -61°; C5-C6-C7-N8 -67° | 0.80 |
| 5 | C1-C2-C3-O4 -3°; C2-C3-O4-H26 165°; C2-C3-C5-C6 64°; C3-C5-C6-C7 -156°; C5-C6-C7-N8 60° | 1.71 |